Geometry of CC(=O)CCC(=O)/N=C/C(F)(F)F, C7H8F3NO2, computed (isolated molecules, Å, at the energy minimum)

Rotational constants (GHz): 1.541, 0.375, 0.342

21
C7H8F3NO2
C -0.073 2.211 -2.491
C -0.167 1.108 -1.475
O 0.819 0.597 -0.983
C -1.555 0.658 -1.076
C -1.502 -0.516 -0.118
C -0.793 -0.113 1.154
O -0.923 0.962 1.681
N -0.040 -1.149 1.747
C 1.218 -1.078 1.689
C 2.063 -2.148 2.334
F 1.351 -3.069 2.958
F 2.811 -2.755 1.404
F 2.899 -1.590 3.216
H 0.966 2.476 -2.659
H -0.628 3.082 -2.141
H -0.531 1.891 -3.427
H -2.058 1.509 -0.611
H -2.121 0.411 -1.976
H -2.509 -0.833 0.156
H -0.994 -1.369 -0.563
H 1.768 -0.286 1.183